**Computed tautomeric equilibria (isolated molecules, 298.15 K, from a machine-learned potential, ±1.5 kJ/mol)**

tautomer A        tautomer B        ΔH (A to B) (kJ/mol)  ΔG (A to B) (kJ/mol)
C=C(O)ON=CS(C)=O  CC(=O)ON=CS(C)=O  -93                   -94
S=C1C=NC=NC1      Sc1cncnc1         -112                  -113
COC(O)=C1CCCN1    COC(=O)C1CCCN1    -108                  -105
NCC1=CCC(=O)S1    NCc1ccc(O)s1      26                    25
OC=CSSCCO         O=CCSSCCO         -26                   -22
C=C(O)NC=CCl      CC(=O)NC=CCl      -102                  -103
CC(O)=NC=CCl      CC(=O)NC=CCl      -59                   -59